**Calculated bonds broken and formed (isolated molecules, 298.15 K, bond dissociation enthalpies in kJ/mol, from a machine-learned potential, ±2 kJ/mol)**

O=C(O)c1ccncc1[N+](=O)[O-] + N -> N[N+](=O)[O-] + O=C(O)c1ccncc1
Broken: N-C in O=C(O)c1ccncc1[N+](=O)[O-] 276, N-H in N 449
Formed: N-N in N[N+](=O)[O-] 215, C-H in O=C(O)c1ccncc1 479
ΔH = 725 - 694 = 31 kJ/mol

O=C(O)c1cnccc1Cc1ccccc1 + OO -> O=C(O)c1cnccc1O + OCc1ccccc1
Broken: C-C in O=C(O)c1cnccc1Cc1ccccc1 381, O-O in OO 210
Formed: C-O in O=C(O)c1cnccc1O 503, C-O in OCc1ccccc1 340
ΔH = 591 - 843 = -252 kJ/mol

O=C(O)c1cnccc1F + N -> Nc1ccncc1C(=O)O + F
Broken: C-F in O=C(O)c1cnccc1F 518, N-H in N 449
Formed: C-N in Nc1ccncc1C(=O)O 469, F-H in F 570
ΔH = 967 - 1039 = -72 kJ/mol

O=C(O)c1cnccc1S + Cl -> O=C(O)c1c(S)ccnc1Cl + [H][H]
Broken: C-H in O=C(O)c1cnccc1S 449, Cl-H in Cl 431
Formed: C-Cl in O=C(O)c1c(S)ccnc1Cl 363, H-H in [H][H] 435
ΔH = 880 - 798 = 82 kJ/mol